## Enthalpies of isomers (computed, gas phase, 298.15 K)

### C16H17NO (±1.2 kJ/mol)

{"isomer": "C=C(CO/C=C\\c1ccc(C#N)cc1)C1CCC1", "enthalpy_above_the_lowest_of_these_kj_per_mol": 0.0}
{"isomer": "C=C(CO/C=C/c1ccc(C#N)cc1)C1CCC1", "enthalpy_above_the_lowest_of_these_kj_per_mol": 4.4}

### C12H22N2OS (±1.1 kJ/mol)

{"isomer": "O=C(N[C@@H]1CCCNC1)[C@@H]1CCCSCC1", "enthalpy_above_the_lowest_of_these_kj_per_mol": 0.0}
{"isomer": "O=C(N[C@@H]1CCCNC1)[C@H]1CCCSCC1", "enthalpy_above_the_lowest_of_these_kj_per_mol": 1.6}

### C10H15NO2 (±1 kJ/mol)

{"isomer": "C=CC[C@@H](C=C)N/C=C\\OC(C)=O", "enthalpy_above_the_lowest_of_these_kj_per_mol": 0.0}
{"isomer": "C=CC[C@@H](C=C)N/C=C/OC(C)=O", "enthalpy_above_the_lowest_of_these_kj_per_mol": 17.3}

### C5H9NO2S (±0.8 kJ/mol)

{"isomer": "O/N=C/[C@@H]1CC[C@H](S)O1", "enthalpy_above_the_lowest_of_these_kj_per_mol": 0.0}
{"isomer": "O/N=C\\[C@@H]1CC[C@H](S)O1", "enthalpy_above_the_lowest_of_these_kj_per_mol": 1.2}
{"isomer": "O/N=C\\[C@@H]1CC[C@@H](S)O1", "enthalpy_above_the_lowest_of_these_kj_per_mol": 1.3}
{"isomer": "O/N=C/[C@@H]1CC[C@@H](S)O1", "enthalpy_above_the_lowest_of_these_kj_per_mol": 1.5}

### C8H13BrO (±0.8 kJ/mol)

{"isomer": "CC[C@@H]1C[C@@H](Br)CCC1=O", "enthalpy_above_the_lowest_of_these_kj_per_mol": 0.0}
{"isomer": "CC[C@@H]1C[C@H](Br)CCC1=O", "enthalpy_above_the_lowest_of_these_kj_per_mol": 2.5}

### C11H15BN2O2 (±1.1 kJ/mol)

{"isomer": "C=C[C@@H](N/C=C\\c1ccc(N)cc1)B(O)O", "enthalpy_above_the_lowest_of_these_kj_per_mol": 0.0}
{"isomer": "C=C[C@@H](N/C=C/c1ccc(N)cc1)B(O)O", "enthalpy_above_the_lowest_of_these_kj_per_mol": 7.6}

### C8H9F3N2O3 (±3 kJ/mol)

{"isomer": "COC(=O)c1cnc(C(F)(F)F)n1CCO", "enthalpy_above_the_lowest_of_these_kj_per_mol": 0.0}
{"isomer": "O[C@@](COC(F)(F)F)(c1cnno1)C1CC1", "enthalpy_above_the_lowest_of_these_kj_per_mol": 255.2}
{"isomer": "CC(C)(C)c1onc(C(F)(F)F)c1[N+](=O)[O-]", "enthalpy_above_the_lowest_of_these_kj_per_mol": 407.3}

### C12H13FO2 (±3 kJ/mol)

{"isomer": "CC(C)C(=O)CC(=O)c1ccc(F)cc1", "enthalpy_above_the_lowest_of_these_kj_per_mol": 0.0}
{"isomer": "CC(C)(C)C(=O)C(=O)c1ccc(F)cc1", "enthalpy_above_the_lowest_of_these_kj_per_mol": 17.3}